**Acidities, computed (isolated molecules, 298.15 K, ±2 kJ/mol)**

NCC(CCCl)[N+](=O)[O-]

{"ion_formed": "NC[C-](CCCl)[N+](=O)[O-]", "atom": "C", "deprotonation_enthalpy_kj_per_mol": 1440}
{"ion_formed": "[NH-]CC(CCCl)[N+](=O)[O-]", "atom": "N", "deprotonation_enthalpy_kj_per_mol": 1560}

NCC(CCF)[N+](=O)[O-]

{"ion_formed": "NC[C-](CCF)[N+](=O)[O-]", "atom": "C", "deprotonation_enthalpy_kj_per_mol": 1446}

NCC(CCO)CC(=O)O

{"ion_formed": "NCC(CCO)CC(=O)[O-]", "atom": "O", "deprotonation_enthalpy_kj_per_mol": 1394}
{"ion_formed": "NCC([CH-]C(=O)O)CCO", "atom": "C", "deprotonation_enthalpy_kj_per_mol": 1509}
{"ion_formed": "NCC(CC[O-])CC(=O)O", "atom": "O", "deprotonation_enthalpy_kj_per_mol": 1530}

NCC(CCl)C(=O)O

{"ion_formed": "NCC(CCl)C(=O)[O-]", "atom": "O", "deprotonation_enthalpy_kj_per_mol": 1403}

NCC(CCl)CC(F)F

{"ion_formed": "[NH-]CC(CCl)CC(F)F", "atom": "N", "deprotonation_enthalpy_kj_per_mol": 1594}

NCC(CCl)Oc1ccccc1

{"ion_formed": "[NH-]CC(CCl)Oc1ccccc1", "atom": "N", "deprotonation_enthalpy_kj_per_mol": 1598}

NCC(CN)CN

{"ion_formed": "[NH-]CC(CN)CN", "atom": "N", "deprotonation_enthalpy_kj_per_mol": 1623}

NCC(CN)c1ccc([N+](=O)[O-])cc1

{"ion_formed": "[NH-]CC(CN)c1ccc([N+](=O)[O-])cc1", "atom": "N", "deprotonation_enthalpy_kj_per_mol": 1570}

NCC(CO)CCc1ccccc1

{"ion_formed": "NCC(C[O-])CCc1ccccc1", "atom": "O", "deprotonation_enthalpy_kj_per_mol": 1538}

NCC(Cc1ccc(Cl)cc1)C1CO1

{"ion_formed": "[NH-]CC(Cc1ccc(Cl)cc1)C1CO1", "atom": "N", "deprotonation_enthalpy_kj_per_mol": 1598}

NCC(Cc1ccc(N)cc1)C(F)F

{"ion_formed": "[NH-]c1ccc(CC(CN)C(F)F)cc1", "atom": "N", "deprotonation_enthalpy_kj_per_mol": 1516}
{"ion_formed": "[NH-]CC(Cc1ccc(N)cc1)C(F)F", "atom": "N", "deprotonation_enthalpy_kj_per_mol": 1601}

NCC(Cc1ccc(N)cc1)C1CC1

{"ion_formed": "[NH-]c1ccc(CC(CN)C2CC2)cc1", "atom": "N", "deprotonation_enthalpy_kj_per_mol": 1529}
{"ion_formed": "[NH-]CC(Cc1ccc(N)cc1)C1CC1", "atom": "N", "deprotonation_enthalpy_kj_per_mol": 1632}